Geometry (computed, gas phase, Å, at the energy minimum)

O=Cc1cccc(-c2ccccc2)c1, C13H10O

Rotational constants (GHz): 1.470, 0.401, 0.326

24
C13H10O
H 0.6089 -1.4266 1.2398
C -0.6394 0.8312 0.3508
C -0.5694 2.2070 0.1178
C -2.2288 2.6110 1.8175
H -2.8408 3.2982 2.3840
O 1.9840 -3.5942 1.2674
H 0.1233 2.5886 -0.6200
C 0.7566 -1.2325 0.1862
H -1.5981 -0.7030 1.5072
C 0.1991 -0.1109 -0.4215
H 2.7364 -3.9499 -0.5643
C -1.5180 0.3608 1.3297
C 0.4469 0.1027 -1.7844
H 1.4016 -0.5957 -3.5704
C 1.7804 -1.8944 -1.9017
C 1.2301 -0.7773 -2.5191
H 2.3913 -2.5903 -2.4624
C 2.1307 -3.3088 0.1012
C -2.3070 1.2434 2.0565
H -0.0008 0.9562 -2.2753
H -1.2835 4.1520 0.6597
C -1.3572 3.0899 0.8458
H -2.9873 0.8621 2.8048
C 1.5409 -2.1196 -0.5494

NS(=O)(=O)[C@H]1C[C@H]2CCC[C@H]2CCN[C@H]1C(=O)N[C@H]1CCCO1, C15H27N3O4S

Rotational constants (GHz): 0.479, 0.154, 0.137

50
C15H27N3O4S
H 0.7358 -3.0515 0.4934
H 1.8984 1.0033 -3.9855
C -0.2555 1.2465 0.4819
N 0.3154 -1.1396 -0.1436
C 0.7533 0.2422 -0.1088
H -1.0702 3.2431 -1.6638
H -1.3052 1.7012 2.2772
H -1.3762 0.0166 1.8503
C -0.4180 -1.2375 -4.8396
H 0.6086 -0.9894 -2.2122
H -0.8614 -1.9636 2.1575
N 1.0529 -0.1235 -2.4891
C -0.7054 0.8753 1.8988
H 1.3904 0.9953 2.3770
H 0.2199 2.2297 0.4875
C -1.0903 0.1314 -4.7551
H 1.7106 -1.6842 -4.4635
C 0.6800 -0.8861 3.2323
H 1.6427 0.3046 0.5211
O -2.6325 2.2482 0.2498
H 1.7523 -1.0282 3.3941
C 1.2227 0.7542 -1.4748
O 1.6800 1.8784 -1.6036
H -0.8637 1.8297 -2.5874
H 1.9332 -1.8578 0.9373
C 1.0735 0.3090 -3.8594
C -0.6458 0.3250 4.9331
O -0.1179 1.0277 -4.1803
H -0.6941 -1.1921 -0.1984
C 0.2783 1.2871 4.1978
H -0.7042 0.5147 6.0034
H -0.6872 -1.8493 -3.9785
O -2.1277 0.1453 -0.9858
H 0.4532 -2.9321 2.7574
H -1.6566 0.4068 4.5288
H -1.3493 0.5207 -5.7390
C 0.8565 -2.0353 0.8731
H 1.2352 1.3468 4.7228
H -0.8070 -1.8250 4.5544
H -0.1165 2.2985 4.1044
H -1.9800 0.1254 -4.1269
H -0.7021 -1.7805 -5.7372
C 0.2274 -1.9811 2.2657
C 1.0673 -0.8773 -4.8053
C -0.0464 -1.0456 4.6002
N -1.3874 2.3046 -1.8534
S -1.7401 1.4520 -0.5292
H 0.6675 -1.3416 5.3692
H 1.4039 -0.5485 -5.7872
C 0.4813 0.6064 2.8390

CCO[C@H]1CCC[C@H](S(N)(=O)=O)C[C@H](CCO)C1, C12H25NO4S

Rotational constants (GHz): 0.652, 0.209, 0.179

43
C12H25NO4S
H -4.1731 -0.2374 -3.7059
H -2.4252 -2.0495 -1.3313
H 1.2329 2.5726 -1.5400
H -0.6932 -2.2388 -1.3158
N -3.5868 -0.9442 -3.2860
H 3.0808 1.5790 0.6696
H -0.1793 1.9041 3.8233
H 2.5288 1.3947 -1.7261
C -1.3648 -0.2903 -1.9046
H -2.4335 -1.7596 0.8673
H 1.4119 -1.4456 -0.7492
H 0.0076 1.0430 -0.0763
H -0.0268 1.1600 -2.6948
H 0.6250 1.1806 5.2190
H -3.8116 -1.8722 -3.6142
H -1.6240 -0.2321 0.6848
C 1.7572 1.7573 -1.0380
O 1.4901 2.8079 1.1479
O -1.3772 -1.7955 -4.0424
C 1.4475 -0.5756 -0.0904
C -0.3388 -1.8672 1.2381
C 0.9157 -1.0009 1.2760
C 0.6790 1.3132 4.1394
H -0.6378 -2.0694 2.2680
C -1.5296 -1.2980 0.4697
C 0.7525 0.6326 -0.7598
H -0.0619 -2.8362 0.8138
C 0.0490 0.2680 -2.0729
O 0.7201 0.1844 2.0501
H 1.0914 2.0270 1.5505
H -2.0223 0.4917 -1.5152
O -1.9353 0.6226 -4.2855
H 1.5458 -0.6262 3.7536
C -1.4976 -1.5509 -1.0527
H 0.6563 -0.4524 -2.6282
C 2.4269 2.3239 0.2043
H 2.5055 -0.3413 0.0345
H -0.2226 -0.5927 3.7229
S -1.9933 -0.6017 -3.5485
C 0.6761 -0.0317 3.4534
H 1.5835 1.8687 3.9001
H 3.0528 3.1694 -0.0774
H 1.6983 -1.5911 1.7688

CCO[C@H]1CCC[C@H](S(N)(=O)=O)C[C@@H](CCO)C1, C12H25NO4S

Rotational constants (GHz): 0.482, 0.222, 0.181

43
C12H25NO4S
H 2.1663 -1.7547 0.2424
H -0.5183 -1.2171 -2.2799
C 0.5726 0.2636 -1.1553
H -1.4159 3.2367 1.6573
C 0.3596 -1.1724 -1.6305
C -1.9326 2.2965 1.8893
C 0.0532 1.1850 1.1840
C -2.8043 2.4524 3.1125
O 1.4678 -4.0152 -1.8458
H 2.6068 3.4539 -1.1631
S 0.2333 -3.8399 -1.1435
H 1.1141 3.2247 -2.8953
H -2.5459 2.0330 1.0217
O -0.9805 1.2878 2.1572
H -0.2985 1.2215 -2.8835
H -2.2051 2.7458 3.9722
H 1.3428 -1.6226 2.7101
H 1.5448 0.3059 -0.6672
N -0.9899 -3.8434 -2.2530
C 0.6628 1.1960 -2.3619
H -3.2979 1.5103 3.3428
H 1.2235 -1.4757 -2.2265
H -1.1207 1.4926 -0.5929
C 0.8011 -1.2217 1.8527
H 0.3004 3.0569 -1.3334
H -0.8266 -2.1191 -0.0738
C 1.0523 2.6113 -1.9931
H 0.5040 2.1785 1.0493
H 1.2531 0.6416 2.8122
H -0.2576 -1.3719 2.0768
H -1.6755 -4.5439 -2.0103
C 1.1148 0.2769 1.7937
C 1.2085 -2.0887 0.6471
C -0.5064 0.7043 -0.1528
C 0.1800 -2.1771 -0.4921
O -0.1535 -4.7378 -0.0988
H -1.1920 -0.1159 0.0670
H 2.0657 0.4343 1.2820
H -3.5669 3.2108 2.9405
H 1.4047 0.8074 -3.0634
H -0.6281 -3.9712 -3.1871
H 1.3695 -3.0974 1.0282
O 2.3144 2.5582 -1.3359